Distorted molecules, computed positions (Å) and forces (eV/Å, ±0.009). Atoms in the order of the SMILES, hydrogens last

CC[SiH2]OCCl

Energy above the relaxed shape: 0.725 eV

15
positions, forces
C -0.744 -1.660 -1.051 -0.741 2.916 0.858
C 0.145 -1.503 0.193 -1.641 5.320 -1.504
Si 1.228 0.132 0.015 0.023 -1.811 0.601
O 0.441 1.504 -0.367 -1.275 0.899 0.331
C -0.315 2.297 0.576 2.431 -0.666 -1.133
Cl -1.671 1.442 1.225 -1.002 -0.418 0.233
H -0.184 -1.697 -1.964 0.343 -0.298 -0.414
H -1.414 -0.722 -1.140 0.973 -1.399 0.089
H -1.406 -2.467 -0.951 -0.762 -1.285 -0.108
H 0.785 -2.245 0.309 2.876 -3.586 0.647
H -0.391 -1.303 1.103 -0.560 -0.353 0.328
H 2.210 -0.084 -1.067 -0.018 0.138 0.028
H 1.901 0.393 1.326 -0.019 -0.082 -0.194
H 0.368 2.460 1.437 -0.648 0.645 -0.636
H -0.633 3.146 -0.041 0.017 -0.019 0.877

CSN[C@H](CC#N)C(=O)O

Energy above the relaxed shape: 1.307 eV

18
positions, forces
C 0.752 -0.985 -2.361 -0.008 -0.001 0.005
S -0.780 -0.814 -1.436 -0.016 0.005 0.028
N -0.514 0.702 -0.696 -0.122 -0.178 0.337
C -0.345 0.680 0.746 -0.113 -0.657 0.862
C 0.973 0.019 1.140 0.120 0.127 -0.175
C 2.117 0.729 0.575 0.117 -0.033 0.026
N 3.025 1.288 0.128 -0.042 -0.007 0.012
C -1.463 -0.084 1.624 -1.757 11.873 -16.864
O -1.344 -0.686 2.483 1.714 -10.239 14.554
O -2.675 0.293 0.967 0.591 -0.935 1.374
H 1.615 -1.006 -1.700 0.006 0.005 -0.003
H 0.852 -0.174 -3.076 0.004 0.005 -0.002
H 0.677 -1.933 -2.891 0.003 -0.002 -0.006
H -1.236 1.351 -0.973 -0.037 -0.017 0.038
H -0.337 1.722 1.079 -0.109 -0.092 0.045
H 0.977 -1.011 0.781 0.020 -0.014 -0.021
H 1.060 -0.015 2.223 0.044 0.021 0.026
H -3.339 -0.159 1.503 -0.417 0.141 -0.237